Electron affinities of radicals (calculated, isolated molecules, 298.15 K, machine-learned potential, ±1.9 kJ/mol)

| radical | anion | electron affinity (kJ/mol) |
| --- | --- | --- |
| [NH]Cc1ccc(N)o1 | [NH-]Cc1ccc(N)o1 | 87.0 |
| Cc1nc([NH])co1 | Cc1nc([NH-])co1 | 118.1 |
| [NH]c1ccc(CN)o1 | [NH-]c1ccc(CN)o1 | 126.8 |
| [O]CCN1CCCO1 | [O-]CCN1CCCO1 | 197.7 |
| CC(CC[S])C1CC1 | CC(CC[S-])C1CC1 | 203.7 |
| COC(C)[O] | COC(C)[O-] | 223.0 |